# Conformers, computed (isolated molecules, atoms numbered as in the SMILES, hydrogens last, from a machine-learned potential, ±0.4 kJ/mol)

## O=C[C@@H](CCCO)c1ccncc1

conformer: shape, relative energy (kJ/mol)
1: O1-C2-C3-C4 -11°; C2-C3-C4-C5 -70°; C3-C4-C5-C6 -180°; C4-C5-C6-O7 61°; C5-C6-O7-H22 -179°, 0.0
2: O1-C2-C3-C4 -1°; C2-C3-C4-C5 -175°; C3-C4-C5-C6 -179°; C4-C5-C6-O7 63°; C5-C6-O7-H22 -178°, 0.7
3: O1-C2-C3-C4 -14°; C2-C3-C4-C5 -65°; C3-C4-C5-C6 -71°; C4-C5-C6-O7 70°; C5-C6-O7-H22 172°, 0.9
4: O1-C2-C3-C4 -4°; C2-C3-C4-C5 -175°; C3-C4-C5-C6 179°; C4-C5-C6-O7 -65°; C5-C6-O7-H22 73°, 1.2
5: O1-C2-C3-C4 -3°; C2-C3-C4-C5 -174°; C3-C4-C5-C6 -177°; C4-C5-C6-O7 62°; C5-C6-O7-H22 68°, 1.4

## C=C[C@@H](C[C@H](C=C)C1CC1)c1cccs1

1: C1-C2-C3-C4 115°; C2-C3-C4-C5 -175°; C3-C4-C5-C6 -174°; C4-C5-C6-C7 116°; C4-C5-C8-C9 -164°, 0.0
2: C1-C2-C3-C4 117°; C2-C3-C4-C5 -66°; C3-C4-C5-C6 -65°; C4-C5-C6-C7 119°; C4-C5-C8-C9 -157°, 0.1
3: C1-C2-C3-C4 114°; C2-C3-C4-C5 179°; C3-C4-C5-C6 -177°; C4-C5-C6-C7 117°; C4-C5-C8-C9 150°, 5.5
4: C1-C2-C3-C4 -3°; C2-C3-C4-C5 -172°; C3-C4-C5-C6 53°; C4-C5-C6-C7 -130°; C4-C5-C8-C9 -146°, 5.7
5: C1-C2-C3-C4 117°; C2-C3-C4-C5 -167°; C3-C4-C5-C6 58°; C4-C5-C6-C7 -128°; C4-C5-C8-C9 -147°, 7.1

## C=C[C@H](C[C@H](C=C)C1CC1)c1cccs1

1: C1-C2-C3-C4 -116°; C2-C3-C4-C5 175°; C3-C4-C5-C6 -66°; C4-C5-C6-C7 116°; C4-C5-C8-C9 -85°, 0.0
2: C1-C2-C3-C4 4°; C2-C3-C4-C5 174°; C3-C4-C5-C6 -65°; C4-C5-C6-C7 122°; C4-C5-C8-C9 -153°, 0.5
3: C1-C2-C3-C4 124°; C2-C3-C4-C5 172°; C3-C4-C5-C6 -70°; C4-C5-C6-C7 -12°; C4-C5-C8-C9 -80°, 4.7
4: C1-C2-C3-C4 -128°; C2-C3-C4-C5 66°; C3-C4-C5-C6 -172°; C4-C5-C6-C7 -3°; C4-C5-C8-C9 -92°, 6.1
5: C1-C2-C3-C4 11°; C2-C3-C4-C5 70°; C3-C4-C5-C6 -176°; C4-C5-C6-C7 118°; C4-C5-C8-C9 -93°, 6.4

## CS[C@@H]1O[C@@H]1c1ccc(C(F)(F)F)cc1

1: C1-S2-C3-O4 -87°; O4-C5-C6-C7 -7°; C8-C9-C10-F11 107°, 0.0
2: C1-S2-C3-O4 -88°; O4-C5-C6-C7 173°; C8-C9-C10-F11 109°, 0.0
3: C1-S2-C3-O4 153°; O4-C5-C6-C7 -8°; C8-C9-C10-F11 -134°, 5.6
4: C1-S2-C3-O4 31°; O4-C5-C6-C7 36°; C8-C9-C10-F11 75°, 8.5

## CS[C@@H]1O[C@H]1c1ccc(C(F)(F)F)cc1

1: C1-S2-C3-O4 -81°; O4-C5-C6-C7 -163°; C8-C9-C10-F11 27°, 0.0
2: C1-S2-C3-O4 169°; O4-C5-C6-C7 -165°; C8-C9-C10-F11 -60°, 7.4

## O=C(Oc1cncnc1F)[C@@H]1OC[C@@H]2CCCC[C@H]21

1: O1-C2-O3-C4 -6°; C2-O3-C4-C5 114°; O1-C2-C11-O12 -149°, 0.0
2: O1-C2-O3-C4 8°; C2-O3-C4-C5 -116°; O1-C2-C11-O12 26°, 0.4
3: O1-C2-O3-C4 -2°; C2-O3-C4-C5 114°; O1-C2-C11-O12 22°, 4.0